Electron affinities of radicals, calculated (gas phase, 298.15 K, ±2 kJ/mol):

radical: anion; electron affinity (kJ/mol)
C=CC=CC(=O)[CH]C#N: C=CC=CC(=O)[CH-]C#N; 293
C=CC=CC(=O)[CH]C(=O)O: C=CC=CC(=O)[CH-]C(=O)O; 322
C=CC=CC(=O)CC([O])=O: C=CC=CC(=O)CC(=O)[O-]; 372
C=CC=CC(=O)[CH]OC: C=CC=CC(=O)[CH-]OC; 174
C=CC=CC(=O)[CH]c1ccccc1: C=CC=CC(=O)[CH-]c1ccccc1; 209